## Bond dissociation enthalpy by substituent (computed, gas phase, 298.15 K, ±2 kJ/mol)

substituent,molecule,product,bond dissociation enthalpy (kJ/mol)
cyclopropyl,CNc1cccc(C2CC2)c1,CNc1cc[c]c(C2CC2)c1 + [H],473
hydroxymethyl,CNc1cccc(CO)c1,CNc1cc[c]c(CO)c1 + [H],476
acetamido,CNc1cccc(NC(C)=O)c1,CNc1cc[c]c(NC(C)=O)c1 + [H],477
formyl,CNc1cccc(C=O)c1,CNc1cc[c]c(C=O)c1 + [H],479
methylsulfonyl,CNc1cccc(S(C)(=O)=O)c1,CNc1cc[c]c(S(C)(=O)=O)c1 + [H],483